Bond dissociation enthalpy by substituent (computed, gas phase, 298.15 K, ±0.6 kcal/mol)

substituent: molecule, product, bond dissociation enthalpy (kcal/mol)
cyano: COc1ccc(C#N)[nH]1, COc1[c]cc(C#N)[nH]1 + [H], 120.7
methoxy: COc1ccc(OC)[nH]1, COc1[c]cc(OC)[nH]1 + [H], 120.1
2-oxopropyl: COc1ccc(CC(C)=O)[nH]1, COc1[c]cc(CC(C)=O)[nH]1 + [H], 120.1
chloro: COc1ccc(Cl)[nH]1, COc1[c]cc(Cl)[nH]1 + [H], 120.3
methyl: COc1ccc(C)[nH]1, COc1[c]cc(C)[nH]1 + [H], 120.1
fluoro: COc1ccc(F)[nH]1, COc1[c]cc(F)[nH]1 + [H], 120.4
tert-butyl: COc1ccc(C(C)(C)C)[nH]1, COc1[c]cc(C(C)(C)C)[nH]1 + [H], 120.0
methylthio: COc1ccc(SC)[nH]1, COc1[c]cc(SC)[nH]1 + [H], 119.8
hydroxymethyl: COc1ccc(CO)[nH]1, COc1[c]cc(CO)[nH]1 + [H], 120.1
H: COc1ccc[nH]1, COc1[c]cc[nH]1 + [H], 120.1
dimethylphosphino: COc1ccc(P(C)C)[nH]1, COc1[c]cc(P(C)C)[nH]1 + [H], 119.3
trifluoromethyl: COc1ccc(C(F)(F)F)[nH]1, COc1[c]cc(C(F)(F)F)[nH]1 + [H], 120.0

tert-butyl: C=Cc1cccc(S(=O)(=O)NCC(C)(C)C)c1, C=Cc1cccc([S](=O)=O)c1 + CC(C)(C)C[NH], 74.5
acetyl: C=Cc1cccc(S(=O)(=O)NCC(C)=O)c1, C=Cc1cccc([S](=O)=O)c1 + CC(=O)C[NH], 75.5
trifluoromethyl: C=Cc1cccc(S(=O)(=O)NCC(F)(F)F)c1, C=Cc1cccc([S](=O)=O)c1 + [NH]CC(F)(F)F, 73.5
mercapto: C=Cc1cccc(S(=O)(=O)NCS)c1, C=Cc1cccc([S](=O)=O)c1 + [NH]CS, 72.6
methoxy: C=Cc1cccc(S(=O)(=O)NCOC)c1, C=Cc1cccc([S](=O)=O)c1 + COC[NH], 74.2
formyl: C=Cc1cccc(S(=O)(=O)NCC=O)c1, C=Cc1cccc([S](=O)=O)c1 + [NH]CC=O, 74.3
amino: C=Cc1cccc(S(=O)(=O)NCN)c1, C=Cc1cccc([S](=O)=O)c1 + [NH]CN, 73.2
methylsulfonyl: C=Cc1cccc(S(=O)(=O)NCS(C)(=O)=O)c1, C=Cc1cccc([S](=O)=O)c1 + CS(=O)(=O)C[NH], 74.2
hydroxy: C=Cc1cccc(S(=O)(=O)NCO)c1, C=Cc1cccc([S](=O)=O)c1 + [NH]CO, 75.7
hydroxymethyl: C=Cc1cccc(S(=O)(=O)NCCO)c1, C=Cc1cccc([S](=O)=O)c1 + [NH]CCO, 74.3
carbamoyl: C=Cc1cccc(S(=O)(=O)NCC(N)=O)c1, C=Cc1cccc([S](=O)=O)c1 + [NH]CC(N)=O, 73.1
carboxy: C=Cc1cccc(S(=O)(=O)NCC(=O)O)c1, C=Cc1cccc([S](=O)=O)c1 + [NH]CC(=O)O, 74.2